# Geometry (computed, isolated molecules, Å, at the energy minimum)

## CS[C@@H]1C[C@@H](C#N)[C@H](C(=O)n2nnc3c2CCCC3)CCO1, C15H20N4O2S

42
CS[C@@H]1C[C@@H](C#N)[C@H](C(=O)n2nnc3c2CCCC3)CCO1
C -2.742 2.644 -3.230
H -4.194 1.234 -2.494
C -1.231 0.927 -2.166
H 2.255 1.258 -0.353
H 3.702 -0.305 0.683
H -0.350 0.455 2.899
H 0.523 1.784 1.189
C 1.172 -1.010 3.129
C -3.660 1.434 -3.426
H 1.254 -2.536 5.677
C 0.634 -0.018 -0.781
H -3.545 -0.627 -4.078
C -2.867 0.188 -3.826
C -1.583 2.224 -2.396
C 0.349 -0.071 2.249
H 1.379 -2.262 0.977
N 3.071 2.024 2.926
N -0.143 1.021 -1.339
C 2.358 -1.853 1.224
H 2.140 -3.367 4.373
C 1.767 0.411 0.131
C 1.177 0.955 1.459
H -2.390 3.012 -4.197
C -1.910 -0.275 -2.721
H 2.989 -1.142 -0.692
H 0.696 -4.113 5.087
H -2.288 0.412 -4.726
C 2.774 -0.726 0.293
H -2.455 -0.789 -1.925
C 1.161 -3.173 4.800
H -1.182 -0.988 -3.102
H -4.410 1.658 -4.184
O 2.398 -1.407 2.575
H 1.451 -0.501 4.052
N -0.717 3.052 -1.727
H -3.271 3.467 -2.750
H -0.252 -0.647 1.542
H 3.084 -2.662 1.150
N 0.149 2.338 -1.095
C 2.243 1.541 2.279
O 0.366 -1.161 -1.054
S 0.096 -2.407 3.566

Rotational constants (GHz): 0.506, 0.142, 0.128

## CS[C@@H]1C[C@H](C#N)[C@@H](C(=O)n2nnc3c2CCCC3)CCO1, C15H20N4O2S

42
CS[C@@H]1C[C@H](C#N)[C@@H](C(=O)n2nnc3c2CCCC3)CCO1
H -5.421 1.151 -1.680
H 3.670 2.180 -0.116
H 2.450 -0.263 2.423
C -5.234 0.038 0.154
H 2.473 -2.011 2.225
H -3.013 0.450 -2.755
C 4.112 0.251 0.649
C 1.966 0.923 -0.570
H 2.696 1.769 1.275
C -5.569 0.124 -1.338
C -3.755 0.114 0.307
C 0.797 0.306 0.221
O 3.531 -1.018 0.818
N 1.089 3.054 -1.825
N -3.066 0.416 1.455
N -1.804 0.429 1.202
H 6.923 -0.475 1.115
H -2.571 -1.217 -2.489
H 2.326 0.206 -1.310
C 6.339 -0.530 2.031
H -5.021 -0.823 -3.205
H 4.788 0.121 -0.197
H 1.201 -1.811 0.108
H 0.491 1.011 0.994
C -3.207 -0.416 -2.119
S 5.103 0.780 2.073
C 2.406 -1.068 1.686
C 1.122 -1.043 0.880
H -5.710 0.844 0.711
C -0.368 0.061 -0.711
O -0.251 -0.227 -1.875
H 0.286 -1.305 1.531
H -4.797 -1.831 -1.787
C 3.117 1.367 0.351
C -2.869 -0.079 -0.710
H -6.620 -0.118 -1.495
H 6.995 -0.378 2.883
H 5.858 -1.501 2.111
N -1.647 0.130 -0.127
C 1.477 2.102 -1.297
C -4.688 -0.812 -2.168
H -5.605 -0.901 0.570

Rotational constants (GHz): 0.704, 0.114, 0.108

## CS[C@@H]1C[C@H](C#N)[C@H](C(=O)n2nnc3c2CCCC3)CCO1, C15H20N4O2S

42
CS[C@@H]1C[C@H](C#N)[C@H](C(=O)n2nnc3c2CCCC3)CCO1
N 3.600 1.901 -0.524
H 1.447 -2.349 1.645
C 1.595 1.346 2.245
C 0.715 -1.606 1.328
H -3.575 0.083 -3.348
O 1.070 -0.698 3.521
H -2.532 -2.063 -4.513
C 0.063 -1.047 2.578
H 1.275 1.044 6.532
C 1.430 -0.570 0.443
H 0.653 1.689 1.825
H 0.141 -0.225 6.001
H -0.024 -2.133 0.722
C 0.297 0.846 6.098
O -0.056 1.220 -0.256
C -1.686 -1.386 -4.654
H 2.087 -1.126 -0.223
C -2.780 0.712 -3.756
C 1.387 0.671 3.596
C -1.732 0.962 -2.664
H -3.236 1.661 -4.037
C 2.307 0.433 1.226
H -0.546 -1.820 3.045
N 0.023 -2.249 -2.962
C 3.038 1.258 0.256
H -1.351 0.620 -5.361
H 3.054 -0.162 1.758
H -2.929 -0.025 -5.781
H -2.203 1.210 -1.715
S 0.140 1.640 4.489
H -0.588 -0.194 2.372
H 2.307 0.696 4.180
H 2.204 2.233 2.413
C -2.186 0.024 -4.986
C -0.896 -0.262 -2.539
H -1.096 1.812 -2.921
C 0.425 0.132 -0.447
N 0.565 -1.831 -1.871
N 0.022 -0.606 -1.582
H -0.471 1.267 6.741
H -1.084 -1.792 -5.466
C -0.876 -1.313 -3.407

Rotational constants (GHz): 0.538, 0.129, 0.125